**Bond strengths (computed, isolated molecules, 298.15 K, from a machine-learned potential, ±2 kJ/mol)**

N#CN1CC(F)CC1=O

bond: radicals formed; bond dissociation enthalpy (kJ/mol)
- C-N: [C]#N + O=C1CC(F)C[N]1; 484.6
- C-F: N#CN1C[CH]CC1=O + [F]; 466.0
- C-H: N#CN1[CH]C(F)CC1=O + [H]; 399.5
- C-H: N#CN1C[C](F)CC1=O + [H]; 421.4
- C-H: N#CN1CC(F)[CH]C1=O + [H]; 409.7

N#CN1CC(S)CC1=O

- C-N: [C]#N + O=C1CC(S)C[N]1; 485.4
- C-S: N#CN1C[CH]CC1=O + [SH]; 299.5
- C-H: N#CN1[CH]C(S)CC1=O + [H]; 395.1
- C-H: N#CN1C[C](S)CC1=O + [H]; 387.3
- S-H: N#CN1CC([S])CC1=O + [H]; 368.2
- C-H: N#CN1CC(S)[CH]C1=O + [H]; 393.7

N#CN1CC([N+](=O)[O-])CC1=O

- C-N: [C]#N + O=C1CC([N+](=O)[O-])C[N]1; 477.7
- C-H: N#CN1[CH]C([N+](=O)[O-])CC1=O + [H]; 393.8
- C-H: N#CN1C[C]([N+](=O)[O-])CC1=O + [H]; 395.6
- C-H: N#CN1CC([N+](=O)[O-])[CH]C1=O + [H]; 405.8
- C-N: N#CN1C[CH]CC1=O + O=[N+][O-]; 233.6

N#CN1CCCC1=O

- C-N: [C]#N + O=C1CCC[N]1; 487.7
- C-H: N#CN1[CH]CCC1=O + [H]; 400.6
- C-H: N#CN1C[CH]CC1=O + [H]; 412.3
- C-H: N#CN1CC[CH]C1=O + [H]; 396.4

NC(=O)C1CC(=O)N(C(=O)O)C1

- C-N: [NH2] + O=[C]C1CC(=O)N(C(=O)O)C1; 421.4
- C-C: N[C]=O + O=C(O)N1C[CH]CC1=O; 353.1
- C-N: NC(=O)C1C[N]C(=O)C1 + O=[C]O; 443.8
- C-O: NC(=O)C1CC(=O)N([C]=O)C1 + [OH]; 476.7
- N-H: [NH]C(=O)C1CC(=O)N(C(=O)O)C1 + [H]; 472.8
- C-H: NC(=O)[C]1CC(=O)N(C(=O)O)C1 + [H]; 386.4
- C-H: NC(=O)C1[CH]C(=O)N(C(=O)O)C1 + [H]; 400.4
- O-H: NC(=O)C1CC(=O)N(C([O])=O)C1 + [H]; 483.0
- C-H: NC(=O)C1[CH]N(C(=O)O)C(=O)C1 + [H]; 399.6

NC(=O)C1CC(=O)N(C(N)=O)C1

- C-N: [NH2] + NC(=O)N1CC([C]=O)CC1=O; 419.6
- C-C: N[C]=O + NC(=O)N1C[CH]CC1=O; 353.5
- C-N: NC(=O)C1C[N]C(=O)C1 + N[C]=O; 430.9
- C-N: NC(=O)C1CC(=O)N([C]=O)C1 + [NH2]; 441.9
- N-H: [NH]C(=O)C1CC(=O)N(C(N)=O)C1 + [H]; 471.5
- C-H: NC(=O)[C]1CC(=O)N(C(N)=O)C1 + [H]; 384.5
- C-H: NC(=O)C1[CH]C(=O)N(C(N)=O)C1 + [H]; 400.5
- N-H: [NH]C(=O)N1CC(C(N)=O)CC1=O + [H]; 484.4
- C-H: NC(=O)C1[CH]N(C(N)=O)C(=O)C1 + [H]; 397.2

NC(=O)C1CC(=O)N(C2CC2)C1

- C-N: [NH2] + O=[C]C1CC(=O)N(C2CC2)C1; 415.4
- C-C: N[C]=O + O=C1C[CH]CN1C1CC1; 355.5
- C-N: NC(=O)C1C[N]C(=O)C1 + [CH]1CC1; 428.2
- N-H: [NH]C(=O)C1CC(=O)N(C2CC2)C1 + [H]; 468.0
- C-H: NC(=O)[C]1CC(=O)N(C2CC2)C1 + [H]; 380.8
- C-H: NC(=O)C1[CH]C(=O)N(C2CC2)C1 + [H]; 398.9
- C-H: NC(=O)C1CC(=O)N([C]2CC2)C1 + [H]; 424.8
- C-H: NC(=O)C1CC(=O)N(C2[CH]C2)C1 + [H]; 458.0
- C-H: NC(=O)C1[CH]N(C2CC2)C(=O)C1 + [H]; 387.3

NC(=O)C1CC(=O)N(Cc2ccccc2)C1

- C-N: [NH2] + O=[C]C1CC(=O)N(Cc2ccccc2)C1; 418.5
- C-C: N[C]=O + O=C1C[CH]CN1Cc1ccccc1; 356.8
- C-N: NC(=O)C1C[N]C(=O)C1 + [CH2]c1ccccc1; 349.5
- C-C: [CH2]N1CC(C(N)=O)CC1=O + [c]1ccccc1; 405.3
- N-H: [NH]C(=O)C1CC(=O)N(Cc2ccccc2)C1 + [H]; 470.9
- C-H: NC(=O)[C]1CC(=O)N(Cc2ccccc2)C1 + [H]; 382.8
- C-H: NC(=O)C1[CH]C(=O)N(Cc2ccccc2)C1 + [H]; 399.2
- C-H: NC(=O)C1CC(=O)N([CH]c2ccccc2)C1 + [H]; 372.3
- C-H: NC(=O)C1CC(=O)N(Cc2[c]cccc2)C1 + [H]; 473.8
- C-H: NC(=O)C1CC(=O)N(Cc2c[c]ccc2)C1 + [H]; 471.9
- C-H: NC(=O)C1CC(=O)N(Cc2cc[c]cc2)C1 + [H]; 472.9
- C-H: NC(=O)C1[CH]N(Cc2ccccc2)C(=O)C1 + [H]; 384.8